Calculated positions (Å), a relaxed molecule. Atoms in the order of the SMILES, hydrogens last

## O/N=C\[C@H]1CO1

atom  x (Å)   y (Å)   z (Å)
O1    0.019   2.281   0.162
N2    -0.341  1.617   -1.021
C3    -0.139  0.360   -0.925
C4    0.422   -0.357  0.235
C5    -0.204  -1.608  0.677
O6    0.997   -1.629  -0.085
H7    -0.147  3.199   -0.064
H8    -0.404  -0.217  -1.800
H9    0.976   0.230   0.952
H10   -1.082  -1.969  0.157
H11   -0.099  -1.906  1.711